**Electron affinities of radicals (calculated, gas phase, 298.15 K, ±1.9 kJ/mol)**

radical: anion; electron affinity (kJ/mol)
- [NH]C=CC=NC(N)=O: [NH-]C=CC=NC(N)=O; 265
- [NH]C(=O)N=CC=CN: [NH-]C(=O)N=CC=CN; 270
- NCC=CC=NB([O])O: NCC=CC=NB([O-])O; 295
- [NH]C(=O)C=CC=NF: [NH-]C(=O)C=CC=NF; 339